Proton affinities, computed (isolated molecules, 298.15 K, from a machine-learned potential, ±0.5 kcal/mol):

C#CC(C)(C)CC#N:

ion formed: atom; proton affinity (kcal/mol)
C#CC(C)(C)CC#[NH+]: N; 192.0

C#CC(C)(C)CC(C)=O:

C#CC(C)(C)CC(C)=[OH+]: O; 206.9

C#CC(C)(C)CCN:

C#CC(C)(C)CC[NH3+]: N; 226.8

C#CC(C)(C)CN(C)C:

C#CC(C)(C)C[NH+](C)C: N; 232.6